**Computed reaction enthalpies from bond strengths (gas phase, 298.15 K, bond dissociation enthalpies in kcal/mol, ±0.5 kcal/mol)**

Cc1ccc(CCCl)cc1 + hydrogen fluoride, F → Cc1ccc(CC(F)Cl)cc1 + hydrogen, [H][H]
Broken: C-H in Cc1ccc(CCCl)cc1 98.0, F-H in hydrogen fluoride, F 136.3
Formed: C-F in Cc1ccc(CC(F)Cl)cc1 112.2, H-H in hydrogen, [H][H] 104.1
ΔH = 234.3 - 216.3 = 18.0 kcal/mol